Calculated geometry and vibrations (gas phase, Å, at the energy minimum)

CC(=O)/C=C/C=N\C1CC1, C8H11NO

21
C8H11NO
C -2.872 -1.794 0.332
C -2.997 -1.031 -0.962
O -3.992 -1.118 -1.656
C -1.883 -0.158 -1.393
C -0.740 0.012 -0.710
C 0.311 0.898 -1.208
N 1.435 1.187 -0.671
C 1.825 0.633 0.574
C 2.651 1.547 1.445
C 3.307 0.407 0.733
H -3.775 -2.377 0.482
H -2.008 -2.458 0.303
H -2.736 -1.109 1.168
H -2.050 0.360 -2.331
H -0.591 -0.511 0.224
H 0.099 1.374 -2.163
H 1.170 -0.060 1.085
H 2.815 2.539 1.058
H 2.506 1.471 2.511
H 3.615 -0.450 1.310
H 3.910 0.639 -0.130

Frequencies (harmonic, cm-1): 38, 51, 83, 132, 149, 167, 217, 294, 305, 355, 508, 511, 529, 598, 661, 773, 830, 835, 843, 852, 923, 965, 969, 1008, 1009, 1048, 1052, 1074, 1115, 1135, 1187, 1205, 1226, 1267, 1284, 1329, 1394, 1401, 1431, 1462, 1479, 1488, 1504, 1645, 1674, 1734, 3048, 3115, 3119, 3143, 3156, 3160, 3167, 3170, 3204, 3248, 3260
Zero-point energy: 458 kJ/mol
Entropy at 298.15 K (vibrations below 60 cm^-1 counted as 60): 429.3 J/(mol K)
Rotational constants (GHz): 3.851, 0.477, 0.441

CC(=O)/C=C\C=N/C1CC1, C8H11NO

21
C8H11NO
C -2.978 -3.114 0.139
C -2.252 -1.815 0.375
O -2.587 -1.048 1.256
C -1.114 -1.549 -0.546
C -0.163 -0.608 -0.398
C -0.029 0.314 0.732
N 0.793 1.295 0.826
C 1.652 1.660 -0.239
C 1.984 3.130 -0.302
C 3.011 2.159 0.185
H -3.778 -3.225 0.864
H -3.387 -3.131 -0.872
H -2.282 -3.950 0.220
H -1.050 -2.206 -1.405
H 0.597 -0.563 -1.166
H -0.673 0.139 1.583
H 1.596 1.143 -1.188
H 2.110 3.565 -1.281
H 1.495 3.749 0.433
H 3.210 2.132 1.244
H 3.844 1.925 -0.459

Frequencies (harmonic, cm-1): 25, 30, 57, 123, 132, 189, 244, 292, 343, 349, 454, 509, 592, 618, 728, 770, 774, 826, 835, 859, 921, 965, 978, 983, 1011, 1043, 1051, 1073, 1103, 1116, 1185, 1205, 1209, 1224, 1269, 1380, 1393, 1414, 1457, 1461, 1475, 1484, 1503, 1631, 1659, 1750, 3042, 3111, 3142, 3154, 3159, 3161, 3168, 3186, 3196, 3247, 3259
Zero-point energy: 458 kJ/mol
Entropy at 298.15 K (vibrations below 60 cm^-1 counted as 60): 429.5 J/(mol K)
Rotational constants (GHz): 5.167, 0.483, 0.460